# Vibrations, calculated (gas phase, harmonic)

## O=S(=O)([C@@]12CCCC[C@@H]1COCC2)[C@@]12CCCC[C@H]1CCS2, C17H28O3S2

Frequencies (harmonic, cm-1): 60, 62, 85, 126, 130, 149, 160, 167, 176, 190, 222, 234, 249, 257, 281, 299, 316, 320, 341, 352, 360, 384, 402, 418, 428, 451, 461, 472, 487, 500, 520, 544, 562, 583, 616, 622, 680, 696, 772, 786, 806, 832, 838, 852, 854, 863, 869, 904, 916, 917, 932, 953, 967, 986, 1000, 1002, 1009, 1024, 1032, 1053, 1072, 1081, 1090, 1092, 1109, 1125, 1132, 1138, 1148, 1155, 1172, 1178, 1181, 1186, 1195, 1206, 1219, 1253, 1256, 1286, 1288, 1294, 1304, 1305, 1318, 1324, 1329, 1333, 1335, 1347, 1362, 1366, 1372, 1374, 1378, 1386, 1391, 1393, 1399, 1401, 1410, 1420, 1424, 1484, 1490, 1492, 1493, 1494, 1495, 1500, 1500, 1505, 1509, 1512, 1516, 1519, 2960, 2995, 3003, 3016, 3027, 3032, 3035, 3041, 3046, 3051, 3054, 3061, 3068, 3074, 3077, 3080, 3084, 3096, 3101, 3106, 3107, 3111, 3112, 3127, 3129, 3133, 3140, 3147
Zero-point energy: 276.7 kcal/mol
Entropy at 298.15 K (vibrations below 60 cm^-1 counted as 60): 587.2 J/(mol K)
Rotational constants (GHz): 0.399, 0.229, 0.217

## O=S(=O)([C@@]12CCCCCO[C@@H]1NCCC2)[C@@]12CCO[C@@H]1COCN2, C16H28N2O5S

Frequencies (harmonic, cm-1): 34, 56, 64, 90, 123, 128, 133, 140, 160, 174, 187, 206, 217, 234, 264, 274, 289, 311, 314, 324, 337, 359, 373, 385, 402, 425, 428, 451, 476, 488, 497, 524, 528, 550, 570, 603, 630, 671, 688, 725, 741, 764, 775, 799, 826, 848, 867, 873, 892, 898, 906, 921, 943, 962, 964, 967, 988, 990, 1010, 1020, 1029, 1048, 1066, 1070, 1075, 1091, 1112, 1122, 1126, 1131, 1139, 1140, 1155, 1158, 1164, 1175, 1181, 1198, 1221, 1226, 1229, 1235, 1248, 1261, 1265, 1271, 1284, 1304, 1315, 1319, 1331, 1336, 1344, 1346, 1350, 1364, 1368, 1370, 1388, 1389, 1393, 1398, 1405, 1410, 1415, 1416, 1420, 1431, 1470, 1482, 1485, 1488, 1501, 1502, 1503, 1504, 1511, 1517, 1517, 1524, 1534, 1626, 3000, 3001, 3004, 3024, 3025, 3036, 3043, 3062, 3064, 3064, 3065, 3069, 3070, 3077, 3083, 3086, 3094, 3096, 3097, 3112, 3112, 3116, 3121, 3125, 3130, 3140, 3346, 3534
Zero-point energy: 285.9 kcal/mol
Entropy at 298.15 K (vibrations below 60 cm^-1 counted as 60): 616.6 J/(mol K)
Rotational constants (GHz): 0.411, 0.200, 0.163